# Bond dissociation enthalpies, calculated (gas phase, 298.15 K, some bonds left out, from a machine-learned potential, ±1.8 kJ/mol)

## O=C(CF)NO

bond	radicals formed	bond dissociation enthalpy (kJ/mol)
N-O	[NH]C(=O)CF + [OH]	305.2
C-N	O=[C]CF + [NH]O	334.8
O-H	[O]NC(=O)CF + [H]	340.3
N-H	O=C(CF)[N]O + [H]	369.4
C-H	O=C([CH]F)NO + [H]	399.0
C-F	[CH2]C(=O)NO + [F]	445.1

## O=C(C[N+](=O)[O-])NO

bond	radicals formed	bond dissociation enthalpy (kJ/mol)
C-N	[CH2]C(=O)NO + O=[N+][O-]	220.5
N-O	[NH]C(=O)C[N+](=O)[O-] + [OH]	299.5
C-N	O=[C]C[N+](=O)[O-] + [NH]O	333.1
O-H	[O]NC(=O)C[N+](=O)[O-] + [H]	337.2
N-H	O=C(C[N+](=O)[O-])[N]O + [H]	369.1
C-H	O=C([CH][N+](=O)[O-])NO + [H]	396.3

## O=C(C[SiH3])NO

bond	radicals formed	bond dissociation enthalpy (kJ/mol)
N-O	[NH]C(=O)C[SiH3] + [OH]	292.2
O-H	[O]NC(=O)C[SiH3] + [H]	323.6
C-N	O=[C]C[SiH3] + [NH]O	324.3
C-Si	[CH2]C(=O)NO + [SiH3]	348.8
N-H	O=C(C[SiH3])[N]O + [H]	352.6
Si-H	O=C(C[SiH2])NO + [H]	389.1
C-H	O=C([CH][SiH3])NO + [H]	398.3

## O=CCC(=O)NO

bond	radicals formed	bond dissociation enthalpy (kJ/mol)
N-O	[NH]C(=O)CC=O + [OH]	302.8
C-C	[CH]=O + [CH2]C(=O)NO	332.7
C-N	O=[C]CC=O + [NH]O	336.8
O-H	[O]NC(=O)CC=O + [H]	338.3
N-H	O=CCC(=O)[N]O + [H]	366.9
C-H	O=C[CH]C(=O)NO + [H]	374.7
C-H	O=[C]CC(=O)NO + [H]	380.1

## CC(=O)OCC(=O)O

bond	radicals formed	bond dissociation enthalpy (kJ/mol)
C-O	CC([O])=O + [CH2]C(=O)O	345.3
C-C	[CH2]OC(C)=O + O=[C]O	375.9
C-H	CC(=O)O[CH]C(=O)O + [H]	388.4
C-C	[CH3] + O=[C]OCC(=O)O	403.0
C-H	[CH2]C(=O)OCC(=O)O + [H]	413.3
C-O	C[C]=O + [O]CC(=O)O	422.8
C-O	CC(=O)OC[C]=O + [OH]	457.0
O-H	CC(=O)OCC([O])=O + [H]	465.8

## CP(C)CC(=O)O

bond	radicals formed	bond dissociation enthalpy (kJ/mol)
C-P	C[P]C + [CH2]C(=O)O	295.2
C-P	[CH3] + C[P]CC(=O)O	313.7
C-C	[CH2]P(C)C + O=[C]O	371.9
C-H	CP(C)[CH]C(=O)O + [H]	379.6
C-H	[CH2]P(C)CC(=O)O + [H]	410.6
O-H	CP(C)CC([O])=O + [H]	455.0
C-O	CP(C)C[C]=O + [OH]	456.0